Proton affinities of C=CCSC=CC(=O)O, calculated (isolated molecules, 298.15 K, ±2 kJ/mol):

ion formed: atom; proton affinity (kJ/mol)
C=CCSC=CC(O)=[OH+]: O; 863.8
C=CC[SH+]C=CC(=O)O: S; 827.2